Proton affinities, computed (isolated molecules, 298.15 K, ±2 kJ/mol)

**COC(=O)c1cscc1SC**

ion formed	atom	proton affinity (kJ/mol)
COC(=[OH+])c1cscc1SC	O	898.8
COC(=O)c1cscc1[SH+]C	S	866.0

**COC(=O)c1cscc1[N+](=O)[O-]**

ion formed	atom	proton affinity (kJ/mol)
COC(=[OH+])c1cscc1[N+](=O)[O-]	O	876.6

**COc1cscc1-c1ccccc1**

ion formed	atom	proton affinity (kJ/mol)
C[OH+]c1cscc1-c1ccccc1	O	803.4

**COc1cscc1Br**

ion formed	atom	proton affinity (kJ/mol)
C[OH+]c1cscc1Br	O	772.9

**COc1cscc1C(=O)O**

ion formed	atom	proton affinity (kJ/mol)
COc1cscc1C(O)=[OH+]	O	883.7
COc1cscc1C(=O)[OH2+]	O	791.7

**COc1cscc1C1CC1**

ion formed	atom	proton affinity (kJ/mol)
C[OH+]c1cscc1C1CC1	O	800.0